# Calculated deprotonation enthalpies (isolated molecules, 298.15 K, ±2 kJ/mol)

## O=CCNC(=O)OCC(F)(F)F

| ion formed | atom | deprotonation enthalpy (kJ/mol) |
| --- | --- | --- |
| O=CC[N-]C(=O)OCC(F)(F)F | N | 1437.6 |
| O=C[CH-]NC(=O)OCC(F)(F)F | C | 1449.4 |

## O=C(c1ccccc1CCO)C1CCC2CNCNC2CC1

| ion formed | atom | deprotonation enthalpy (kJ/mol) |
| --- | --- | --- |
| O=C(c1ccccc1CCO)[C-]1CCC2CNCNC2CC1 | C | 1469.3 |
| O=C(c1ccccc1CC[O-])C1CCC2CNCNC2CC1 | O | 1535.1 |
| O=C(c1ccccc1CCO)C1CCC2CNC[N-]C2CC1 | N | 1577.9 |
| O=C(c1ccccc1CCO)C1CCC2C[N-]CNC2CC1 | N | 1593.2 |

## CN(C)c1ccc(OS(=O)(=O)O)o1

| ion formed | atom | deprotonation enthalpy (kJ/mol) |
| --- | --- | --- |
| CN(C)c1ccc(OS(=O)(=O)[O-])o1 | O | 1276.2 |

## C=Cc1nc(C(C)=O)co1

| ion formed | atom | deprotonation enthalpy (kJ/mol) |
| --- | --- | --- |
| C=Cc1nc(C([CH2-])=O)co1 | C | 1511.5 |